Calculated tautomers (isolated molecules, 298.15 K, from a machine-learned potential, ±1.9 kJ/mol)

| tautomer A | tautomer B | ΔH (A to B) (kJ/mol) | ΔG (A to B) (kJ/mol) |
| --- | --- | --- | --- |
| C=C(O)CC(O)C(C)(C)C | CC(=O)CC(O)C(C)(C)C | -52.0 | -55.5 |
| CC(O)=CC(O)C(C)(C)C | CC(=O)CC(O)C(C)(C)C | -41.5 | -43.7 |